Computed conformers (isolated molecules, atoms numbered as in the SMILES, hydrogens last, from a machine-learned potential, ±0.4 kJ/mol):

CN(C)CO[C@H]1CCC[C@H](C(F)(F)F)C1

conformer: shape, energy above the lowest (kJ/mol)
1: C1-N2-C4-O5 -63°; N2-C4-O5-C6 169°; C4-O5-C6-C7 73°; C9-C10-C11-F12 -63°; O5 on C6 axial; C11 on C10 equatorial, 0.00
2: C1-N2-C4-O5 63°; N2-C4-O5-C6 169°; C4-O5-C6-C7 155°; C9-C10-C11-F12 177°; O5 on C6 axial; C11 on C10 equatorial, 0.15
3: C1-N2-C4-O5 -63°; N2-C4-O5-C6 -110°; C4-O5-C6-C7 157°; C9-C10-C11-F12 58°; O5 on C6 axial; C11 on C10 equatorial, 2.17
4: C1-N2-C4-O5 171°; N2-C4-O5-C6 -94°; C4-O5-C6-C7 68°; C9-C10-C11-F12 177°; O5 on C6 axial; C11 on C10 equatorial, 4.40
5: C1-N2-C4-O5 67°; N2-C4-O5-C6 -163°; C4-O5-C6-C7 173°; C9-C10-C11-F12 58°; O5 on C6 axial; C11 on C10 equatorial, 9.08

CN(C)CO[C@H]1CCC[C@@H](C(F)(F)F)C1

1: C1-N2-C4-O5 -171°; N2-C4-O5-C6 68°; C4-O5-C6-C7 80°; C9-C10-C11-F12 49°; O5 on C6 axial; C11 on C10 axial, 0.00
2: C1-N2-C4-O5 -62°; N2-C4-O5-C6 -180°; C4-O5-C6-C7 73°; C9-C10-C11-F12 179°, 2.00
3: C1-N2-C4-O5 -66°; N2-C4-O5-C6 170°; C4-O5-C6-C7 156°; C9-C10-C11-F12 -61°, 2.08
4: C1-N2-C4-O5 66°; N2-C4-O5-C6 71°; C4-O5-C6-C7 87°; C9-C10-C11-F12 -174°, 3.27
5: C1-N2-C4-O5 65°; N2-C4-O5-C6 -175°; C4-O5-C6-C7 84°; C9-C10-C11-F12 -54°, 3.54

CN(C)COc1cc(NOC(F)F)c(F)[nH]1

1: C1-N2-C4-O5 -68°; N2-C4-O5-C6 -76°; C4-O5-C6-C7 -131°; C7-C8-N9-O10 -85°; C8-N9-O10-C11 124°; hydrogen bond N16-H···N2 2.20 Å, 0.00
2: C1-N2-C4-O5 65°; N2-C4-O5-C6 180°; C4-O5-C6-C7 0°; C7-C8-N9-O10 -85°; C8-N9-O10-C11 116°, 0.03
3: C1-N2-C4-O5 65°; N2-C4-O5-C6 180°; C4-O5-C6-C7 0°; C7-C8-N9-O10 73°; C8-N9-O10-C11 133°, 0.24
4: C1-N2-C4-O5 -65°; N2-C4-O5-C6 -179°; C4-O5-C6-C7 -1°; C7-C8-N9-O10 86°; C8-N9-O10-C11 -141°, 0.82
5: C1-N2-C4-O5 -67°; N2-C4-O5-C6 -76°; C4-O5-C6-C7 -134°; C7-C8-N9-O10 87°; C8-N9-O10-C11 -116°; hydrogen bond N16-H···N2 2.19 Å, 0.98

CN(C)COc1cc[nH]c1

1: C1-N2-C4-O5 64°; N2-C4-O5-C6 179°; C4-O5-C6-C7 179°, 0.00
2: C1-N2-C4-O5 64°; N2-C4-O5-C6 180°; C4-O5-C6-C7 0°, 3.79
3: C1-N2-C4-O5 -62°; N2-C4-O5-C6 -73°; C4-O5-C6-C7 -163°, 5.92
4: C1-N2-C4-O5 66°; N2-C4-O5-C6 -111°; C4-O5-C6-C7 20°, 9.09

CN(C)COc1ccc(CSc2c[nH]cn2)cc1

1: C1-N2-C4-O5 64°; N2-C4-O5-C6 178°; C4-O5-C6-C7 -178°; C8-C9-C10-S11 -98°; C9-C10-S11-C12 59°, 0.00
2: C1-N2-C4-O5 -173°; N2-C4-O5-C6 78°; C4-O5-C6-C7 -8°; C8-C9-C10-S11 -99°; C9-C10-S11-C12 56°, 5.08
3: C1-N2-C4-O5 -63°; N2-C4-O5-C6 177°; C4-O5-C6-C7 4°; C8-C9-C10-S11 -72°; C9-C10-S11-C12 -49°, 9.69
4: C1-N2-C4-O5 63°; N2-C4-O5-C6 -177°; C4-O5-C6-C7 -3°; C8-C9-C10-S11 -73°; C9-C10-S11-C12 -50°, 9.74
5: C1-N2-C4-O5 -64°; N2-C4-O5-C6 179°; C4-O5-C6-C7 -180°; C8-C9-C10-S11 -89°; C9-C10-S11-C12 179°, 10.13

CN(C)C[P@](C)[C@H]1C[C@@H]2C[C@H]2CCCS1

1: C1-N2-C4-P5 -76°; N2-C4-P5-C6 -80°; C4-P5-C7-C8 157°, 0.00
2: C1-N2-C4-P5 76°; N2-C4-P5-C6 -161°; C4-P5-C7-C8 177°, 1.36
3: C1-N2-C4-P5 129°; N2-C4-P5-C6 50°; C4-P5-C7-C8 161°, 2.22
4: C1-N2-C4-P5 -165°; N2-C4-P5-C6 175°; C4-P5-C7-C8 -88°, 9.76
5: C1-N2-C4-P5 163°; N2-C4-P5-C6 -79°; C4-P5-C7-C8 155°, 12.21